## Vibrations, computed (gas phase, harmonic)

### C#CC/C=C/C(=O)CC(=O)O, C8H8O3

Harmonic vibrations (cm^-1): 15, 41, 69, 75, 140, 153, 207, 280, 317, 320, 389, 406, 460, 611, 626, 642, 655, 669, 778, 785, 860, 871, 894, 955, 962, 968, 1020, 1042, 1118, 1222, 1242, 1279, 1288, 1332, 1363, 1392, 1422, 1461, 1473, 1682, 1737, 1837, 2183, 3036, 3054, 3068, 3097, 3172, 3187, 3456, 3461
Zero-point energy: 375 kJ/mol
Entropy at 298.15 K (vibrations below 60 cm^-1 counted as 60): 448.0 J/(mol K)
Rotational constants (GHz): 2.787, 0.434, 0.377

### O=CCC[C@@H](Br)B(O)O, C4H8BBrO3

Harmonic vibrations (cm^-1): 28, 43, 93, 102, 168, 176, 208, 272, 311, 342, 477, 544, 586, 632, 658, 686, 715, 834, 873, 926, 1023, 1033, 1053, 1076, 1104, 1162, 1193, 1260, 1315, 1338, 1393, 1409, 1421, 1447, 1461, 1484, 1781, 2929, 3022, 3053, 3060, 3076, 3104, 3807, 3856
Zero-point energy: 338 kJ/mol
Entropy at 298.15 K (vibrations below 60 cm^-1 counted as 60): 434.7 J/(mol K)
Rotational constants (GHz): 1.284, 0.691, 0.475

### CCO[C@@]1(N)CC[C@@H]2COCC[C@@H]2C1, C11H21NO2

Harmonic vibrations (cm^-1): 50, 82, 99, 138, 164, 192, 248, 260, 267, 279, 308, 332, 346, 380, 389, 423, 464, 476, 485, 536, 589, 654, 704, 745, 805, 818, 833, 856, 857, 883, 924, 932, 940, 989, 1004, 1028, 1036, 1039, 1062, 1078, 1102, 1113, 1124, 1129, 1150, 1163, 1179, 1188, 1215, 1227, 1262, 1282, 1297, 1306, 1314, 1337, 1345, 1346, 1349, 1371, 1386, 1394, 1402, 1405, 1411, 1417, 1427, 1431, 1482, 1488, 1492, 1496, 1498, 1507, 1508, 1511, 1531, 1658, 2965, 2968, 2990, 2993, 3003, 3020, 3032, 3033, 3038, 3046, 3048, 3071, 3084, 3091, 3103, 3104, 3119, 3127, 3134, 3503, 3596
Zero-point energy: 837 kJ/mol
Entropy at 298.15 K (vibrations below 60 cm^-1 counted as 60): 473.6 J/(mol K)
Rotational constants (GHz): 1.698, 0.374, 0.350

### CP(C)[C@@H](O)[C@@H](O)Cc1ccc([N+](=O)[O-])cc1, C11H16NO4P

Harmonic vibrations (cm^-1): 24, 33, 38, 50, 61, 95, 138, 142, 180, 195, 213, 221, 226, 259, 269, 295, 306, 331, 366, 388, 420, 428, 440, 485, 521, 529, 612, 641, 658, 689, 708, 714, 734, 769, 820, 837, 855, 860, 873, 885, 896, 915, 974, 987, 992, 999, 1036, 1044, 1072, 1119, 1125, 1134, 1192, 1197, 1221, 1233, 1239, 1306, 1311, 1317, 1328, 1334, 1346, 1386, 1390, 1417, 1431, 1447, 1464, 1476, 1479, 1485, 1490, 1534, 1585, 1648, 1654, 3001, 3033, 3035, 3044, 3050, 3112, 3116, 3125, 3127, 3148, 3183, 3190, 3234, 3234, 3799, 3822
Zero-point energy: 692 kJ/mol
Entropy at 298.15 K (vibrations below 60 cm^-1 counted as 60): 573.8 J/(mol K)
Rotational constants (GHz): 1.345, 0.148, 0.144

### CCc1cnc2cc(Sc3ccncc3P(C)C)ccc2n1, C17H18N3PS

Harmonic vibrations (cm^-1): 13, 23, 23, 38, 57, 74, 102, 112, 155, 163, 179, 189, 196, 219, 228, 249, 255, 280, 284, 314, 353, 360, 399, 424, 432, 433, 466, 488, 496, 541, 549, 562, 607, 642, 684, 701, 708, 729, 734, 750, 751, 789, 807, 825, 830, 840, 853, 885, 915, 920, 926, 947, 948, 968, 978, 990, 993, 1005, 1057, 1079, 1089, 1097, 1103, 1145, 1146, 1191, 1210, 1233, 1241, 1272, 1285, 1304, 1313, 1317, 1331, 1366, 1370, 1388, 1412, 1426, 1432, 1466, 1467, 1476, 1481, 1482, 1489, 1491, 1506, 1514, 1516, 1577, 1600, 1602, 1617, 1646, 3029, 3031, 3041, 3055, 3105, 3116, 3118, 3124, 3129, 3130, 3134, 3158, 3172, 3190, 3190, 3205, 3206, 3208
Zero-point energy: 828 kJ/mol
Entropy at 298.15 K (vibrations below 60 cm^-1 counted as 60): 630.9 J/(mol K)
Rotational constants (GHz): 0.714, 0.095, 0.091

### COc1ccc(-n2cccc2)cc1, C11H11NO

Harmonic vibrations (cm^-1): 56, 67, 99, 115, 200, 249, 273, 313, 391, 428, 435, 500, 541, 619, 622, 626, 655, 703, 728, 736, 812, 820, 840, 850, 884, 886, 941, 945, 972, 1027, 1041, 1082, 1091, 1094, 1127, 1141, 1183, 1192, 1213, 1274, 1291, 1324, 1333, 1367, 1380, 1434, 1463, 1480, 1507, 1518, 1527, 1560, 1567, 1636, 1670, 3021, 3089, 3160, 3196, 3197, 3212, 3224, 3248, 3259, 3272, 3278
Zero-point energy: 514 kJ/mol
Entropy at 298.15 K (vibrations below 60 cm^-1 counted as 60): 431.6 J/(mol K)
Rotational constants (GHz): 3.162, 0.377, 0.345